Enthalpies of isomers, calculated (isolated molecules, 298.15 K)

C8H17NO3Si (±1 kJ/mol):

isomer	ΔH relative to the lowest isomer listed (kJ/mol)
CO/C(C[Si](C)(C)C)=N\CC(=O)O	19.2
CO/C(C[Si](C)(C)C)=N/CC(=O)O	0.0

C8H6ClFO2 (±2 kJ/mol):

isomer	ΔH relative to the lowest isomer listed (kJ/mol)
O=C(OCCl)c1cccc(F)c1	11.8
O=C(OCF)c1cccc(Cl)c1	0.0

C11H14O (±0.9 kJ/mol):

isomer	ΔH relative to the lowest isomer listed (kJ/mol)
C=CC[C@@H]1CC[C@@H]1c1ccco1	5.0
C=CC[C@@H]1CC[C@H]1c1ccco1	0.0